**Computed reaction enthalpies from bond strengths (gas phase, 298.15 K, bond dissociation enthalpies in kJ/mol, ±2 kJ/mol)**

CCCC(=O)c1cccc(C2CC2)c1 + [H][H] → CCC + O=Cc1cccc(C2CC2)c1: ΔH -17 kJ/mol
  broken: C-C in CCCC(=O)c1cccc(C2CC2)c1 352, H-H in [H][H] 435
  formed: C-H in CCC 424, C-H in O=Cc1cccc(C2CC2)c1 380